Chair cut from graphene, hydrogen on its rim, C62H28, heated, 1.5 ps at each temperature, calculated:

temperature (K)  bonds left from before heating  pieces  outcome
1000             100%                            1       holds its shape
1800             100%                            1       holds its shape
2500             100%                            1       holds its shape
3200             100%                            1       holds its shape
4000             100%                            1       bends but holds

Table cut from graphene, hydrogen on its rim, C62H20, heated, 1.5 ps at each temperature:

{"temperature (K)": "1000", "bonds left from before heating": "100%", "pieces": "1", "outcome": "holds its shape"}
{"temperature (K)": "1800", "bonds left from before heating": "100%", "pieces": "1", "outcome": "holds its shape"}
{"temperature (K)": "2500", "bonds left from before heating": "100%", "pieces": "1", "outcome": "holds its shape"}
{"temperature (K)": "3200", "bonds left from before heating": "100%", "pieces": "1", "outcome": "holds its shape"}
{"temperature (K)": "4000", "bonds left from before heating": "100%", "pieces": "1", "outcome": "holds its shape"}